Computed enthalpies of isomers (isolated molecules, 298.15 K):

C4H4N2OS (±0.18 kcal/mol):

isomer	relative enthalpy (kcal/mol)
O/N=C/c1ccns1	1.1
O/N=C\c1ccns1	0.0

C16H24N2O3S (±0.9 kcal/mol):

isomer	relative enthalpy (kcal/mol)
CNc1ccc(C(=O)[C@H]2CS[C@]2(CCO)N(O)C(C)C)cc1	40.7
CCO[C@H]1C[C@H]2CCCC[C@@]2(S(=O)(=O)Nc2ccncc2)C1	0.0
C[C@H]1[C@H](N(C)CCC(=O)c2cccs2)CCC[C@]1(C)[N+](=O)[O-]	56.2
O=S(=O)(Nc1ccccc1)[C@H]1CCC[C@@H]2OCNC[C@@H]2CC1	5.8

C11H22FN3O2 (±0.3 kcal/mol):

isomer	relative enthalpy (kcal/mol)
CN[C@]12CNCC[C@]1(O)[C@H](F)C[C@@H](OCN)C2	0.0
CN[C@]12CNCC[C@@]1(O)[C@H](F)C[C@@H](OCN)C2	5.9
CN[C@]12CNCC[C@]1(O)[C@H](F)C[C@H](OCN)C2	1.1
CN[C@]12CNCC[C@]1(O)[C@@H](F)C[C@@H](OCN)C2	1.2

C9H10F3N (±0.6 kcal/mol):

isomer	relative enthalpy (kcal/mol)
CNc1ccc(C(F)(F)F)c(C)c1	5.1
CC(C)c1c(F)ccnc1C(F)F	17.5
CN(C)c1cc(F)cc(C(F)F)c1	26.4
Cc1ccc(C)c(C(F)(F)F)c1N	0.0

C5H11NO3S (±0.2 kcal/mol):

isomer	relative enthalpy (kcal/mol)
CS(=O)(=O)/C=C(/O)CCN	2.5
CS(=O)(=O)/C=C(\O)CCN	0.0

C5H12N2 (±0.3 kcal/mol):

isomer	relative enthalpy (kcal/mol)
CN(C)C/C=C\N	3.5
CN(C)/C=C/CN	6.4
NC(N)CC1CC1	1.6
NC/C=C/CCN	0.0
C/C(=C/N)N(C)C	2.4

C8H9NS (±0.5 kcal/mol):

isomer	relative enthalpy (kcal/mol)
C=CC(=N)Cc1cccs1	0.0
NCC#CCc1cccs1	23.6

C4H7F3O2S (±0.5 kcal/mol):

isomer	relative enthalpy (kcal/mol)
CSCOCOC(F)(F)F	7.1
OC[C@H](S)COC(F)(F)F	0.0
C[S@](=O)[C@@H](O)CC(F)(F)F	10.0
C[S@](=O)CCOC(F)(F)F	14.2
CS(=O)(=O)[C@H](F)CC(F)F	14.0